Computed enthalpies of isomers (gas phase, 298.15 K)

C10H13F3OSi (±3 kJ/mol):

| isomer | relative enthalpy (kJ/mol) |
| --- | --- |
| C[Si@@](CO)(CC(F)F)c1ccc(F)cc1 | 85 |
| C[Si](C)(C)c1ccc(OC(F)(F)F)cc1 | 2 |
| OC[C@@H]([SiH3])Cc1ccc(C(F)(F)F)cc1 | 134 |
| CCCO[SiH2]c1ccc(C(F)(F)F)cc1 | 7 |
| C[Si](C)(COC(F)(F)F)c1ccccc1 | 24 |
| CC[SiH2]OCc1ccc(C(F)(F)F)cc1 | 9 |
| C[Si](C)(C)c1cccc(OC(F)(F)F)c1 | 0 |

C11H19NO6S (±1.2 kJ/mol):

| isomer | relative enthalpy (kJ/mol) |
| --- | --- |
| COC(=O)[C@@]1([C@H](O)S)CCC[C@@H](O)[C@H]1NC(=O)CO | 11 |
| COC(=O)[C@@]1([C@@H](O)S)CCC[C@H](O)[C@@H]1NC(=O)CO | 9 |
| COC(=O)[C@@]1([C@H](O)S)CCC[C@@H](O)[C@@H]1NC(=O)CO | 8 |
| COC(=O)[C@@]1([C@@H](O)S)CCC[C@@H](O)[C@@H]1NC(=O)CO | 0 |

C4H7O6P (±2 kJ/mol):

| isomer | relative enthalpy (kJ/mol) |
| --- | --- |
| O=C(C[C@@H]1CO1)OP(=O)(O)O | 116 |
| O=C(O)C/C=C\OP(=O)(O)O | 22 |
| COC(=O)/C=C\OP(=O)(O)O | 69 |
| CC(=O)O/C=C\OP(=O)(O)O | 72 |
| CC(=O)CC(=O)OP(=O)(O)O | 0 |

C6H7F2NO3 (±0.9 kJ/mol):

| isomer | relative enthalpy (kJ/mol) |
| --- | --- |
| COC(=O)[C@@H]1C(=O)N[C@H]1C(F)F | 0 |
| COC(=O)[C@@H]1C(=O)N[C@@H]1C(F)F | 3 |

C9H7ClN4O3S (±1.2 kJ/mol):

| isomer | relative enthalpy (kJ/mol) |
| --- | --- |
| CS(=O)(=O)c1cnc2c(Cl)nc(/C=N\O)cc2n1 | 7 |
| CS(=O)(=O)c1cnc2c(Cl)nc(/C=N/O)cc2n1 | 0 |

C13H19ClN3O2PS (±1.3 kJ/mol):

| isomer | relative enthalpy (kJ/mol) |
| --- | --- |
| CC(=O)Nc1ccccc1N(C)[C@@H](Cl)[P@@](C)[N@]1C[C@]1(O)S | 0 |
| CC(=O)Nc1ccccc1N(C)[C@@H](Cl)[P@](C)[N@@]1C[C@]1(O)S | 0 |
| CC(=O)Nc1ccccc1N(C)[C@@H](Cl)[P@@](C)[N@]1C[C@@]1(O)S | 7 |
| CC(=O)Nc1ccccc1N(C)[C@@H](Cl)[P@@](C)[N@@]1C[C@@]1(O)S | 18 |

C11H12O3 (±1 kJ/mol):

| isomer | relative enthalpy (kJ/mol) |
| --- | --- |
| COc1ccc(C(=O)/C=C/CO)cc1 | 1 |
| COc1ccc(C(=O)/C=C\CO)cc1 | 0 |

C10H19NO2 (±1 kJ/mol):

| isomer | relative enthalpy (kJ/mol) |
| --- | --- |
| CN(C)/C(O)=C\C(=O)CC(C)(C)C | 79 |
| CN(C)/C(O)=C/C(=O)CC(C)(C)C | 0 |